# Geometry, calculated (gas phase, Å, at the energy minimum)

27
C12H14O
C 0.5463 1.0186 -0.8559
H 0.6462 1.9671 -1.3637
H 1.4219 1.7697 0.9517
C -0.4976 -1.0197 -3.7479
H 0.1994 -2.3254 1.0162
H 1.3293 -1.4302 2.9032
C -0.1346 -1.2759 -0.8188
O 0.7632 1.5073 3.9068
C -0.0117 -0.0753 -1.5252
H -0.8274 -1.0724 4.3292
H -0.0024 2.0780 -3.4582
H -1.5454 0.5563 4.3053
C 0.8847 -0.2964 1.1456
C 0.3084 -1.3843 0.4922
H -0.1717 -1.9992 -3.4296
C -0.4608 0.0411 -2.9319
H -0.5999 -2.1288 -1.2928
H -1.4307 -0.4186 2.8144
H -0.8409 -0.9188 -4.7677
C 1.3389 -0.3879 2.5813
H 2.3454 0.0106 2.6939
C -0.8588 1.4033 -3.4258
H -1.2694 1.3382 -4.4307
C 0.4189 0.4309 3.4722
H -1.6029 1.8565 -2.7703
C 0.9917 0.9092 0.4551
C -0.9402 -0.1539 3.7515
SMILES: C=C(C)c1ccc(CC(C)=O)cc1

26
C11H14O
H 2.0011 -4.2244 -1.0759
H -2.5371 2.0820 2.0166
H -1.5381 2.6845 -1.8852
C -1.8750 2.8230 1.5664
C -1.4080 2.3789 0.2091
C 0.3197 -0.8773 1.0771
O 0.1341 -3.7853 -0.4796
H -1.0340 2.9612 2.2464
H -2.4245 3.7583 1.4920
H -2.4632 3.8793 -0.8256
C -0.5092 0.2390 1.1492
C -0.5076 1.2053 0.1418
H 1.8881 -0.1880 -1.8298
C 2.0352 -2.2945 -0.1129
H 3.0093 -2.0428 -0.5368
C 1.3711 -3.3399 -1.0042
C 1.1875 -1.0596 0.0036
H 0.4436 1.7840 -1.6970
H 0.2958 -1.6123 1.8715
H -0.4290 -3.0146 -0.3686
C 1.2051 -0.0830 -0.9959
H 2.2000 -2.7309 0.8726
H 1.2394 -2.9333 -2.0120
H -1.1678 0.3464 1.9991
C 0.3808 1.0284 -0.9266
C -1.8172 3.0156 -0.8954
SMILES: C=C(C)c1ccc(CCO)cc1

23
C10H9F3O
C 1.7922 -0.8458 -2.6099
C -0.5557 0.3359 1.7595
C -0.0635 0.6071 -3.3614
H 2.3936 -1.3286 -1.8533
F -1.5569 -1.4283 3.7385
F -1.4111 0.2168 5.1173
C 0.7155 -0.1142 -2.2981
C -0.4147 1.1846 -0.4765
H 0.0501 1.6882 -3.2691
H -0.6232 1.9779 -1.1793
C 0.0886 -0.8313 1.3751
C 0.4848 -0.9670 0.0498
C 0.2604 0.0345 -0.8970
H 2.1050 -0.9579 -3.6381
F 0.3696 -0.6467 4.2771
H 0.2766 -1.6312 2.0721
O -0.9987 0.6167 3.0489
H 0.2855 0.3202 -4.3505
H -1.3245 2.2346 1.1714
H -1.1284 0.3852 -3.2861
C -0.8949 -0.3055 4.0211
C -0.8144 1.3417 0.8418
H 0.9643 -1.8868 -0.2534
SMILES: C=C(C)c1ccc(OC(F)(F)F)cc1